Vibrations (calculated, gas phase, harmonic):

C[C@H](/N=C\c1cccnc1)[C@@]1(Cl)CCCSC1, C13H17ClN2S:

Frequencies (harmonic, cm-1): 20, 39, 59, 101, 110, 146, 151, 180, 202, 228, 247, 263, 300, 318, 339, 364, 393, 403, 405, 440, 470, 483, 581, 592, 628, 652, 694, 722, 736, 789, 803, 809, 842, 851, 884, 895, 932, 936, 955, 960, 986, 1005, 1011, 1042, 1057, 1062, 1076, 1089, 1113, 1133, 1143, 1161, 1199, 1209, 1233, 1244, 1258, 1276, 1292, 1310, 1325, 1347, 1363, 1383, 1390, 1401, 1406, 1417, 1454, 1456, 1470, 1484, 1491, 1499, 1511, 1516, 1616, 1636, 1688, 3027, 3034, 3037, 3040, 3048, 3052, 3091, 3091, 3103, 3108, 3110, 3124, 3147, 3157, 3180, 3204, 3220
Zero-point energy: 738 kJ/mol
Entropy at 298.15 K (vibrations below 60 cm^-1 counted as 60): 533.2 J/(mol K)
Rotational constants (GHz): 0.723, 0.210, 0.197

C[C@H](/N=C/c1ncc(C#N)[nH]1)Oc1cc[nH]n1, C10H10N6O:

Frequencies (harmonic, cm-1): 25, 36, 45, 75, 89, 140, 164, 168, 176, 219, 242, 320, 344, 353, 415, 435, 441, 490, 532, 554, 569, 613, 640, 652, 668, 708, 729, 753, 761, 824, 864, 874, 895, 938, 956, 981, 1013, 1018, 1043, 1065, 1088, 1115, 1144, 1165, 1183, 1206, 1230, 1310, 1313, 1333, 1349, 1388, 1411, 1414, 1422, 1471, 1494, 1500, 1503, 1522, 1525, 1587, 1589, 1707, 2281, 3058, 3080, 3133, 3143, 3155, 3268, 3269, 3291, 3640, 3702
Zero-point energy: 537 kJ/mol
Entropy at 298.15 K (vibrations below 60 cm^-1 counted as 60): 517.1 J/(mol K)
Rotational constants (GHz): 0.942, 0.219, 0.195

C[C@H](/N=C\c1ncc(C#N)[nH]1)Oc1cc[nH]n1, C10H10N6O:

Frequencies (harmonic, cm-1): 32, 42, 71, 82, 86, 145, 160, 183, 199, 232, 259, 299, 321, 382, 404, 416, 455, 489, 542, 553, 606, 638, 644, 660, 707, 711, 752, 770, 806, 869, 877, 888, 935, 940, 945, 950, 1021, 1027, 1038, 1070, 1096, 1122, 1140, 1175, 1183, 1233, 1287, 1319, 1327, 1370, 1378, 1388, 1412, 1420, 1425, 1459, 1490, 1498, 1514, 1515, 1536, 1591, 1602, 1697, 2279, 3056, 3085, 3134, 3142, 3153, 3201, 3267, 3272, 3296, 3695
Zero-point energy: 538 kJ/mol
Entropy at 298.15 K (vibrations below 60 cm^-1 counted as 60): 509.9 J/(mol K)
Rotational constants (GHz): 0.629, 0.373, 0.265

C[C@H](/N=N/c1nccs1)[C@H]1CC[C@H](OCc2cnnnc2)C1, C14H18N6OS:

Frequencies (harmonic, cm-1): 19, 20, 48, 56, 64, 72, 84, 114, 138, 143, 163, 186, 235, 237, 244, 276, 283, 337, 348, 365, 374, 406, 440, 458, 505, 520, 537, 564, 604, 633, 644, 648, 673, 685, 738, 761, 771, 784, 810, 838, 843, 892, 896, 913, 916, 922, 940, 964, 965, 993, 1006, 1018, 1020, 1041, 1054, 1066, 1074, 1083, 1091, 1137, 1146, 1152, 1159, 1180, 1192, 1196, 1219, 1246, 1258, 1265, 1288, 1292, 1305, 1313, 1329, 1341, 1354, 1365, 1366, 1373, 1386, 1388, 1411, 1418, 1427, 1444, 1487, 1492, 1496, 1499, 1503, 1516, 1537, 1574, 1577, 1620, 3006, 3018, 3027, 3044, 3050, 3051, 3056, 3067, 3086, 3104, 3109, 3118, 3130, 3140, 3176, 3197, 3233, 3257
Zero-point energy: 841 kJ/mol
Entropy at 298.15 K (vibrations below 60 cm^-1 counted as 60): 609.4 J/(mol K)
Rotational constants (GHz): 0.327, 0.261, 0.167

C[C@H](N/C(=N/c1nccc(S)n1)c1ncon1)[C@@H](F)S(C)(=O)=O, C11H13FN6O3S2:

Frequencies (harmonic, cm-1): 11, 20, 31, 34, 45, 62, 70, 100, 114, 151, 167, 177, 189, 195, 223, 226, 238, 247, 265, 266, 277, 299, 334, 347, 384, 417, 437, 447, 489, 502, 523, 530, 578, 585, 603, 624, 643, 685, 712, 738, 780, 786, 806, 814, 836, 897, 910, 926, 942, 967, 972, 980, 981, 986, 999, 1001, 1028, 1084, 1102, 1122, 1144, 1162, 1186, 1201, 1210, 1222, 1248, 1284, 1306, 1333, 1343, 1351, 1364, 1378, 1382, 1398, 1430, 1432, 1457, 1460, 1464, 1499, 1509, 1517, 1564, 1586, 1599, 1612, 1717, 2714, 3056, 3062, 3070, 3084, 3137, 3150, 3169, 3175, 3178, 3220, 3282, 3610
Zero-point energy: 677 kJ/mol
Entropy at 298.15 K (vibrations below 60 cm^-1 counted as 60): 655.8 J/(mol K)
Rotational constants (GHz): 0.313, 0.141, 0.119

C[C@H](N/C(=N\c1nccc(S)n1)c1ncon1)[C@H](F)S(C)(=O)=O, C11H13FN6O3S2:

Frequencies (harmonic, cm-1): 28, 36, 46, 51, 55, 61, 78, 88, 116, 143, 169, 178, 192, 196, 208, 220, 232, 236, 260, 283, 294, 298, 324, 347, 379, 404, 421, 441, 465, 498, 517, 556, 576, 624, 629, 656, 666, 671, 725, 770, 783, 790, 805, 821, 876, 881, 907, 910, 916, 937, 969, 975, 981, 986, 996, 1002, 1016, 1037, 1117, 1135, 1141, 1153, 1187, 1192, 1203, 1218, 1240, 1292, 1310, 1336, 1346, 1355, 1369, 1380, 1389, 1400, 1423, 1433, 1455, 1458, 1462, 1503, 1509, 1520, 1566, 1587, 1601, 1611, 1742, 2708, 3054, 3057, 3074, 3110, 3135, 3159, 3166, 3173, 3181, 3224, 3280, 3574
Zero-point energy: 677 kJ/mol
Entropy at 298.15 K (vibrations below 60 cm^-1 counted as 60): 655.4 J/(mol K)
Rotational constants (GHz): 0.318, 0.170, 0.133